## Calculated conformers (gas phase, atoms numbered as in the SMILES, hydrogens last, from a machine-learned potential, ±0.4 kJ/mol)

### C=C(NS(=O)(=O)[C@@H]1CCC[C@@H]2CCCC[C@H]21)c1ccccn1

| conformer | shape | relative energy (kJ/mol) |
| --- | --- | --- |
| 1 | C1-C2-N3-S4 -29°; C2-N3-S4-O5 57°; N3-S4-C7-C8 -46°; C1-C2-C17-C18 -15°; S4 on C7 equatorial; C12 on C11 equatorial; C15 on C16 equatorial; C10 on C11 equatorial; C7 on C16 equatorial; hydrogen bond N3-H···N22 2.06 Å | 0.00 |
| 2 | C1-C2-N3-S4 -35°; C2-N3-S4-O5 47°; N3-S4-C7-C8 87°; C1-C2-C17-C18 -9°; S4 on C7 equatorial; C12 on C11 equatorial; C15 on C16 equatorial; C10 on C11 equatorial; C7 on C16 equatorial; hydrogen bond N3-H···N22 2.04 Å | 3.20 |
| 3 | C1-C2-N3-S4 -131°; C2-N3-S4-O5 8°; N3-S4-C7-C8 -39°; C1-C2-C17-C18 37°; S4 on C7 equatorial; C12 on C11 equatorial; C15 on C16 equatorial; C10 on C11 equatorial; C7 on C16 equatorial | 16.69 |
| 4 | C1-C2-N3-S4 21°; C2-N3-S4-O5 175°; N3-S4-C7-C8 -160°; C1-C2-C17-C18 10°; hydrogen bond N3-H···N22 2.04 Å | 24.28 |
| 5 | C1-C2-N3-S4 38°; C2-N3-S4-O5 -37°; N3-S4-C7-C8 -50°; C1-C2-C17-C18 3°; hydrogen bond N3-H···N22 2.05 Å | 34.36 |

### C=C(NS(=O)(=O)[C@@H]1CCC[C@H]2CCCC[C@@H]21)c1ccccn1

| conformer | shape | relative energy (kJ/mol) |
| --- | --- | --- |
| 1 | C1-C2-N3-S4 -29°; C2-N3-S4-O5 -173°; N3-S4-C7-C8 -45°; C1-C2-C17-C18 -13°; hydrogen bond N3-H···N22 2.05 Å | 0.00 |
| 2 | C1-C2-N3-S4 -26°; C2-N3-S4-O5 168°; N3-S4-C7-C8 59°; C1-C2-C17-C18 -4°; hydrogen bond N3-H···N22 2.03 Å | 8.58 |
| 3 | C1-C2-N3-S4 52°; C2-N3-S4-O5 -170°; N3-S4-C7-C8 -66°; C1-C2-C17-C18 11° | 10.08 |
| 4 | C1-C2-N3-S4 -29°; C2-N3-S4-O5 -173°; N3-S4-C7-C8 -48°; C1-C2-C17-C18 -12°; hydrogen bond N3-H···N22 2.05 Å | 18.52 |

### C=C(Nc1nc(Br)n[nH]1)[P@@](C)C/C=N\O

| conformer | shape | relative energy (kJ/mol) |
| --- | --- | --- |
| 1 | C1-C2-N3-C4 -50°; C2-N3-C4-N5 -169°; C1-C2-P10-C11 3°; C2-P10-C12-C13 -45°; P10-C12-C13-N14 110° | 0.00 |
| 2 | C1-C2-N3-C4 139°; C2-N3-C4-N5 -171°; C1-C2-P10-C11 12°; C2-P10-C12-C13 -51°; P10-C12-C13-N14 -97° | 0.85 |
| 3 | C1-C2-N3-C4 -14°; C2-N3-C4-N5 160°; C1-C2-P10-C11 115°; C2-P10-C12-C13 -87°; P10-C12-C13-N14 106°; hydrogen bond N3-H···O15 1.83 Å | 2.54 |
| 4 | C1-C2-N3-C4 16°; C2-N3-C4-N5 -169°; C1-C2-P10-C11 141°; C2-P10-C12-C13 -56°; P10-C12-C13-N14 -93° | 7.43 |

### C=C(Nc1snnc1Cl)C(F)(F)F

| conformer | shape | relative energy (kJ/mol) |
| --- | --- | --- |
| 1 | C1-C2-N3-C4 10°; C2-N3-C4-S5 10°; C1-C2-C10-F11 16° | 0.00 |
| 2 | C1-C2-N3-C4 2°; C2-N3-C4-S5 -119°; C1-C2-C10-F11 14° | 11.89 |

### C=C(O)[C@@H]1CC[C@H]1C(=O)OC

| conformer | shape | relative energy (kJ/mol) |
| --- | --- | --- |
| 1 | C1-C2-O3-H14 175°; C1-C2-C4-C5 -12°; C6-C7-C8-O9 140°; C7-C8-O10-C11 -179°; hydrogen bond O3-H···O9 1.94 Å | 0.00 |
| 2 | C1-C2-O3-H14 169°; C1-C2-C4-C5 -16°; C6-C7-C8-O9 -14°; C7-C8-O10-C11 -179° | 6.17 |
| 3 | C1-C2-O3-H14 -1°; C1-C2-C4-C5 -131°; C6-C7-C8-O9 58°; C7-C8-O10-C11 179° | 9.51 |
| 4 | C1-C2-O3-H14 0°; C1-C2-C4-C5 -130°; C6-C7-C8-O9 83°; C7-C8-O10-C11 176° | 15.50 |

### C=C(O)C[Si](C)(C)c1ccncn1

| conformer | shape | relative energy (kJ/mol) |
| --- | --- | --- |
| 1 | C1-C2-O3-H16 -175°; C1-C2-C4-Si5 114°; C2-C4-Si5-C6 -157°; C4-Si5-C8-C9 147°; hydrogen bond O3-H···N13 1.86 Å | 0.00 |
| 2 | C1-C2-O3-H16 2°; C1-C2-C4-Si5 98°; C2-C4-Si5-C6 57°; C4-Si5-C8-C9 122° | 13.42 |
| 3 | C1-C2-O3-H16 4°; C1-C2-C4-Si5 111°; C2-C4-Si5-C6 73°; C4-Si5-C8-C9 -122° | 14.11 |
| 4 | C1-C2-O3-H16 1°; C1-C2-C4-Si5 112°; C2-C4-Si5-C6 -159°; C4-Si5-C8-C9 -6° | 15.01 |